**Tautomeric equilibria (computed, gas phase, 298.15 K, machine-learned potential, ±0.3 kcal/mol)**

| tautomer A | tautomer B | ΔH (A to B) (kcal/mol) | ΔG (A to B) (kcal/mol) | B at equilibrium (%) |
| --- | --- | --- | --- | --- |
| SC=CC1CO1 | S=CCC1CO1 | 1.7 | 2.0 | 3 |
| CC(=O)NN1CCN=N1 | C=C(O)NN1CCN=N1 | 23.0 | 23.4 | <1 |
| CC(=O)NN1CCN=N1 | CC(O)=NN1CCN=N1 | 4.8 | 5.6 | <1 |
| N=CCC(N)=O | N=C(O)C=CN | 7.9 | 8.2 | <1 |
| N=CCC(N)=O | NC=CC(N)=O | -6.4 | -6.7 | >99 |
| N=CCC(N)=O | N=CCC(=N)O | 13.2 | 13.4 | <1 |
| N=CCC(N)=O | N=CC=C(N)O | 5.7 | 6.8 | <1 |